Conformers, computed (gas phase, atoms numbered as in the SMILES, hydrogens last, ±0.1 kcal/mol):

**CNCC(=O)c1cnc(NCN[C@H]2[C@H](Cl)[C@H]2Br)cn1**

| conformer | shape | relative energy (kcal/mol) |
| --- | --- | --- |
| 1 | C1-N2-C3-C4 161°; N2-C3-C4-O5 -14°; C3-C4-C6-C7 -179°; N8-C9-N10-C11 7°; C9-N10-C11-N12 -71° | 0.00 |
| 2 | C1-N2-C3-C4 -159°; N2-C3-C4-O5 15°; C3-C4-C6-C7 -178°; N8-C9-N10-C11 -3°; C9-N10-C11-N12 -65° | 0.00 |
| 3 | C1-N2-C3-C4 75°; N2-C3-C4-O5 11°; C3-C4-C6-C7 -178°; N8-C9-N10-C11 -167°; C9-N10-C11-N12 -79° | 2.11 |
| 4 | C1-N2-C3-C4 158°; N2-C3-C4-O5 -15°; C3-C4-C6-C7 179°; N8-C9-N10-C11 -165°; C9-N10-C11-N12 -79° | 2.36 |
| 5 | C1-N2-C3-C4 -172°; N2-C3-C4-O5 122°; C3-C4-C6-C7 174°; N8-C9-N10-C11 -11°; C9-N10-C11-N12 -70°; hydrogen bond N2-H···N19 2.29 Å | 3.72 |

**CNCC(=O)c1cnc(NCN[C@H]2[C@H](Cl)[C@@H]2Br)cn1**

| conformer | shape | relative energy (kcal/mol) |
| --- | --- | --- |
| 1 | C1-N2-C3-C4 -75°; N2-C3-C4-O5 -10°; C3-C4-C6-C7 177°; N8-C9-N10-C11 6°; C9-N10-C11-N12 65° | 0.00 |
| 2 | C1-N2-C3-C4 -74°; N2-C3-C4-O5 -11°; C3-C4-C6-C7 178°; N8-C9-N10-C11 -11°; C9-N10-C11-N12 -61° | 1.01 |
| 3 | C1-N2-C3-C4 169°; N2-C3-C4-O5 -123°; C3-C4-C6-C7 -173°; N8-C9-N10-C11 -12°; C9-N10-C11-N12 -61°; hydrogen bond N2-H···N19 2.29 Å | 2.76 |
| 4 | C1-N2-C3-C4 -74°; N2-C3-C4-O5 -11°; C3-C4-C6-C7 177°; N8-C9-N10-C11 -7°; C9-N10-C11-N12 -70° | 3.44 |
| 5 | C1-N2-C3-C4 -159°; N2-C3-C4-O5 15°; C3-C4-C6-C7 -178°; N8-C9-N10-C11 172°; C9-N10-C11-N12 -66° | 3.74 |